Calculated positions (Å), displacements from the relaxed shape (Å), forces (meV/Å, ±9) and work on the way back, half of force times distance (meV), distorted molecules. Atoms in the order of the SMILES, hydrogens last

**N#CCCN(C=O)CC#N**

N1: at (2.852, -1.020, 0.598); moved by (0.119, 0.144, 0.082); force (6255, -9012, 7333); work (-24)
C2: at (2.344, -0.294, -0.004); moved by (0.074, -0.057, -0.007); force (-8065, 10968, -9066); work (579)
C3: at (1.511, 0.888, -0.794); moved by (-0.078, -0.001, -0.160); force (4253, -826, 9016); work (887)
C4: at (0.132, 0.617, -0.876); moved by (0.008, 0.075, 0.037); force (-808, -8499, 130); work (320)
N5: at (-0.653, 0.062, 0.218); moved by (-0.072, -0.098, -0.078); force (841, 12743, 1934); work (730)
C6: at (-1.110, 1.034, 1.154); moved by (-0.131, -0.105, 0.001); force (6375, 8381, -9477); work (862)
O7: at (-0.850, 2.342, 1.022); moved by (-0.099, 0.026, 0.047); force (-1217, -6263, -52); work (22)
C8: at (-0.873, -1.137, 0.552); moved by (-0.029, 0.096, -0.019); force (-1101, -9328, 4636); work (476)
C9: at (-1.852, -1.810, -0.290); moved by (-0.083, 0.007, 0.125); force (-1508, -2183, -4650); work (236)
N10: at (-2.267, -2.282, -1.309); moved by (0.210, -0.026, -0.094); force (774, 1378, 3373); work (95)
H11: at (2.156, 1.227, -1.463); moved by (0.057, 0.087, 0.099); force (1712, 773, -4379); work (134)
H12: at (1.810, 1.727, -0.019); moved by (0.177, -0.026, -0.045); force (-1341, -1201, -922); work (82)
H13: at (-0.358, 1.226, -1.427); moved by (0.006, -0.191, -0.091); force (-3483, 4636, -2962); work (318)
H14: at (-0.018, -0.353, -1.445); moved by (-0.068, -0.074, 0.179); force (925, 1037, -844); work (145)
H15: at (-1.465, 0.813, 1.977); moved by (0.060, 0.057, -0.050); force (-3948, -3122, 7755); work (401)
H16: at (-1.285, -1.142, 1.663); moved by (0.002, 0.176, 0.100); force (947, -408, -2091); work (140)
H17: at (0.004, -1.860, 0.531); moved by (-0.076, -0.048, -0.040); force (-610, 926, 263); work (4)

Sum of the work: 5409 meV. Energy above the relaxed shape: 5422 meV

**N#CC[C@H](CO)N=O**

N1: at (-1.949, -1.003, 2.152); moved by (-0.013, -0.049, 0.001); force (5780, 4345, -2018); work (145)
C2: at (-0.983, -0.299, 1.807); moved by (0.046, 0.057, 0.053); force (-9120, -6558, 3695); work (299)
C3: at (0.062, 0.377, 1.300); moved by (-0.031, -0.019, 0.101); force (3417, -3612, -6620); work (353)
C4: at (-0.063, 0.594, -0.262); moved by (0.080, -0.074, 0.019); force (-3654, 5521, -1612); work (366)
C5: at (-0.314, -0.405, -1.305); moved by (-0.069, 0.183, -0.181); force (-3, -7510, 14056); work (1959)
O6: at (1.075, -1.212, -0.861); moved by (0.142, 0.125, 0.024); force (-2704, -625, -2354); work (259)
N7: at (0.939, 1.533, -1.031); moved by (0.003, 0.027, -0.132); force (4346, 795, 6337); work (401)
O8: at (2.006, 1.922, -0.152); moved by (0.208, 0.075, -0.018); force (-5416, -1909, -4361); work (596)
H9: at (0.319, 1.238, 1.626); moved by (0.113, -0.091, -0.119); force (1058, 5981, 2716); work (374)
H10: at (0.995, -0.155, 1.247); moved by (-0.012, 0.024, -0.078); force (420, -949, 1012); work (53)
H11: at (-1.085, 1.251, -0.301); moved by (-0.033, -0.003, 0.137); force (2135, -729, -254); work (52)
H12: at (-0.315, -0.311, -2.207); moved by (0.013, -0.012, -0.033); force (171, 2068, -10103); work (-155)
H13: at (-1.370, -1.166, -0.939); moved by (-0.231, -0.022, -0.106); force (3301, 2228, -1140); work (345)
H14: at (1.015, -2.068, -1.352); moved by (0.116, 0.075, 0.050); force (271, 954, 646); work (-68)

Sum of the work: 4979 meV. Energy above the relaxed shape: 5563 meV